# Computed conformers (isolated molecules, atoms numbered as in the SMILES, hydrogens last, machine-learned potential, ±0.4 kJ/mol)

## CN[C@H]1CCCC[C@](/C=N/O)([C@H](N)[N+](=O)[O-])C1

| conformer | shape | energy above the lowest (kJ/mol) |
| --- | --- | --- |
| 1 | C1-N2-C3-C4 72°; C7-C8-C9-N10 120°; C9-N10-O11-H32 -180°; C7-C8-C12-N13 49°; C8-C12-N13-H34 171° | 0.0 |
| 2 | C1-N2-C3-C4 64°; C7-C8-C9-N10 147°; C9-N10-O11-H32 -179°; C7-C8-C12-N13 176°; C8-C12-N13-H34 179° | 0.7 |
| 3 | C1-N2-C3-C4 63°; C7-C8-C9-N10 125°; C9-N10-O11-H32 180°; C7-C8-C12-N13 166°; C8-C12-N13-H34 173° | 4.6 |
| 4 | C1-N2-C3-C4 75°; C7-C8-C9-N10 117°; C9-N10-O11-H32 -179°; C7-C8-C12-N13 48°; C8-C12-N13-H34 170° | 8.9 |
| 5 | C1-N2-C3-C4 171°; C7-C8-C9-N10 0°; C9-N10-O11-H32 179°; C7-C8-C12-N13 48°; C8-C12-N13-H34 173° | 10.4 |

## CN[C@H]1CCCC[C@](/C=N/O)([C@@H](N)[N+](=O)[O-])C1

| conformer | shape | energy above the lowest (kJ/mol) |
| --- | --- | --- |
| 1 | C1-N2-C3-C4 79°; C7-C8-C9-N10 -22°; C9-N10-O11-H32 -179°; C7-C8-C12-N13 51°; C8-C12-N13-H34 177° | 0.0 |
| 2 | C1-N2-C3-C4 152°; C7-C8-C9-N10 -124°; C9-N10-O11-H32 -178°; C7-C8-C12-N13 -173°; C8-C12-N13-H34 -66° | 1.2 |
| 3 | C1-N2-C3-C4 58°; C7-C8-C9-N10 -6°; C9-N10-O11-H32 178°; C7-C8-C12-N13 -51°; C8-C12-N13-H34 -172° | 2.0 |
| 4 | C1-N2-C3-C4 156°; C7-C8-C9-N10 -22°; C9-N10-O11-H32 -178°; C7-C8-C12-N13 60°; C8-C12-N13-H34 -179° | 4.4 |
| 5 | C1-N2-C3-C4 64°; C7-C8-C9-N10 -24°; C9-N10-O11-H32 -179°; C7-C8-C12-N13 174°; C8-C12-N13-H34 69° | 5.3 |

## CN[C@H]1CCCC[C@](/C=N\O)([C@H](N)[N+](=O)[O-])C1

| conformer | shape | energy above the lowest (kJ/mol) |
| --- | --- | --- |
| 1 | C1-N2-C3-C4 167°; C7-C8-C9-N10 157°; C9-N10-O11-H32 -178°; C7-C8-C12-N13 174°; C8-C12-N13-H34 -179° | 0.0 |
| 2 | C1-N2-C3-C4 73°; C7-C8-C9-N10 158°; C9-N10-O11-H32 -177°; C7-C8-C12-N13 175°; C8-C12-N13-H34 -178° | 0.5 |
| 3 | C1-N2-C3-C4 160°; C7-C8-C9-N10 158°; C9-N10-O11-H32 -177°; C7-C8-C12-N13 164°; C8-C12-N13-H34 72° | 7.5 |
| 4 | C1-N2-C3-C4 62°; C7-C8-C9-N10 161°; C9-N10-O11-H32 172°; C7-C8-C12-N13 -63°; C8-C12-N13-H34 168° | 8.3 |
| 5 | C1-N2-C3-C4 165°; C7-C8-C9-N10 -57°; C9-N10-O11-H32 -179°; C7-C8-C12-N13 -62°; C8-C12-N13-H34 -62° | 10.9 |

## CN[C@H]1CCCC[C@](/C=N\O)([C@@H](N)[N+](=O)[O-])C1

| conformer | shape | energy above the lowest (kJ/mol) |
| --- | --- | --- |
| 1 | C1-N2-C3-C4 70°; C7-C8-C9-N10 -52°; C9-N10-O11-H32 -180°; C7-C8-C12-N13 -172°; C8-C12-N13-H34 -170° | 0.0 |
| 2 | C1-N2-C3-C4 71°; C7-C8-C9-N10 -46°; C9-N10-O11-H32 179°; C7-C8-C12-N13 53°; C8-C12-N13-H34 179°; hydrogen bond N13-H···O11 2.09 Å | 0.6 |
| 3 | C1-N2-C3-C4 -67°; C7-C8-C9-N10 176°; C9-N10-O11-H32 178°; C7-C8-C12-N13 -74°; C8-C12-N13-H34 -171° | 1.3 |
| 4 | C1-N2-C3-C4 -51°; C7-C8-C9-N10 -52°; C9-N10-O11-H32 180°; C7-C8-C12-N13 -172°; C8-C12-N13-H34 69° | 4.7 |
| 5 | C1-N2-C3-C4 62°; C7-C8-C9-N10 -65°; C9-N10-O11-H32 -175°; C7-C8-C12-N13 22°; C8-C12-N13-H34 63°; hydrogen bond N13-H···O11 2.12 Å | 6.9 |

## CN[C@H]1CCCC[C@H](NC)CC1

| conformer | shape | energy above the lowest (kJ/mol) |
| --- | --- | --- |
| 1 | C1-N2-C3-C4 171°; C7-C8-N9-C10 165° | 0.0 |
| 2 | C1-N2-C3-C4 65°; C7-C8-N9-C10 161° | 5.1 |
| 3 | C1-N2-C3-C4 157°; C7-C8-N9-C10 169° | 5.5 |
| 4 | C1-N2-C3-C4 171°; C7-C8-N9-C10 159° | 7.0 |
| 5 | C1-N2-C3-C4 -67°; C7-C8-N9-C10 163° | 7.1 |

## CN[C@H]1CCCC[C@@H](NC)CC1

| conformer | shape | energy above the lowest (kJ/mol) |
| --- | --- | --- |
| 1 | C1-N2-C3-C4 66°; C7-C8-N9-C10 -55° | 0.0 |
| 2 | C1-N2-C3-C4 66°; C7-C8-N9-C10 -167° | 0.7 |
| 3 | C1-N2-C3-C4 157°; C7-C8-N9-C10 -79° | 2.1 |
| 4 | C1-N2-C3-C4 176°; C7-C8-N9-C10 -67° | 2.3 |
| 5 | C1-N2-C3-C4 176°; C7-C8-N9-C10 -166° | 4.3 |